# Isomers (calculated, isolated molecules, 298.15 K)

## C10H14ClN3O (±1 kJ/mol)

isomer	ΔH relative to the lowest isomer listed (kJ/mol)
Cc1ncnnc1O[C@@H]1CCC[C@H](Cl)C1	1.0
Cc1ncnnc1O[C@@H]1CCC[C@@H](Cl)C1	0.0

## C5H5FO (±1.4 kJ/mol)

isomer	ΔH relative to the lowest isomer listed (kJ/mol)
Cc1ccc(F)o1	16.4
C=C/C=C/C(=O)F	0.0
Cc1cocc1F	40.6
C=C/C=C(\F)C=O	80.1
2-fluoromethylfuran, FCc1ccco1	32.5

## C4H6O5 (±0.8 kJ/mol)

isomer	ΔH relative to the lowest isomer listed (kJ/mol)
O=C[C@@H](O)[C@@H](O)C(=O)O	0.0
O=C[C@@H](O)[C@H](O)C(=O)O	5.4

## C6H5F3OS (±2 kJ/mol)

isomer	ΔH relative to the lowest isomer listed (kJ/mol)
CSc1cocc1C(F)(F)F	49.1
OCc1cscc1C(F)(F)F	0.0
CSc1occc1C(F)(F)F	47.1
C=C/C=C(\S)C(=O)C(F)(F)F	92.4
CC#CCC(=S)OC(F)(F)F	172.8

## C3H5F3SSi (±1.5 kJ/mol)

isomer	ΔH relative to the lowest isomer listed (kJ/mol)
FC(F)(F)C(=S)C[SiH3]	0.5
FC(F)(F)CC([SiH3])=S	0.0

## C10H12N2O (±1 kJ/mol)

isomer	ΔH relative to the lowest isomer listed (kJ/mol)
C/N=C(\C[C@@H]1CO1)c1ccncc1	0.0
C/N=C(/C[C@@H]1CO1)c1ccncc1	1.2

## C6H9BrO3 (±1.9 kJ/mol)

isomer	ΔH relative to the lowest isomer listed (kJ/mol)
COC(=O)C[C@@H](Br)C(C)=O	0.0
O=C(O)CC[C@@H](Br)[C@@H]1CO1	72.5
O=C(OCC1CC1)[C@@H](O)Br	96.7

## C11H8F2N2 (±1 kJ/mol)

isomer	ΔH relative to the lowest isomer listed (kJ/mol)
N#Cc1ccc(/C=C/C=N/C(F)F)cc1	0.0
N#Cc1ccc(/C=C\C=N\C(F)F)cc1	13.0
N#Cc1ccc(/C=C/C=N\C(F)F)cc1	17.4
N#Cc1ccc(/C=C\C=N/C(F)F)cc1	29.9